Conformers of S[C@H]1C=C[C@@H](Br)C=C1, computed (gas phase, atoms numbered as in the SMILES, hydrogens last, ±0.4 kJ/mol):

conformer: shape, relative energy (kJ/mol)
1: H9-S1-C2-C3 -64°, 0.0
2: H9-S1-C2-C3 162°, 8.9

15
S[C@H]1C=C[C@@H](Br)C=C1 conformer 1, 0.0 kJ/mol
S 1.532 -1.406 1.751
C 0.699 0.139 1.208
C 1.269 0.605 -0.089
C 0.557 0.669 -1.215
C -0.878 0.298 -1.272
Br -1.048 -1.334 -2.411
C -1.492 0.003 0.045
C -0.778 -0.059 1.171
H 1.114 -2.140 0.712
H 0.965 0.836 2.006
H 2.319 0.867 -0.093
H 1.021 0.983 -2.140
H -1.461 1.015 -1.843
H -2.558 -0.182 0.060
H -1.261 -0.295 2.109

15
S[C@H]1C=C[C@@H](Br)C=C1 conformer 2, 8.9 kJ/mol
S -1.720 1.523 -1.327
C -0.926 -0.078 -0.877
C 0.504 0.017 -1.295
C 1.523 -0.049 -0.436
C 1.330 -0.241 1.023
Br 2.037 1.363 1.965
C -0.081 -0.440 1.436
C -1.098 -0.369 0.575
H -2.982 1.081 -1.269
H -1.430 -0.834 -1.480
H 0.694 0.160 -2.350
H 2.541 0.036 -0.789
H 1.979 -1.022 1.413
H -0.262 -0.636 2.484
H -2.111 -0.512 0.928